# Electron affinities of radicals (calculated, gas phase, 298.15 K, ±0.5 kcal/mol)

| radical | anion | electron affinity (kcal/mol) |
| --- | --- | --- |
| CCCN(C)C(=O)[CH]C(C)C | CCCN(C)C(=O)[CH-]C(C)C | 35.3 |
| CCCN(C)C(=O)[CH]C(N)=O | CCCN(C)C(=O)[CH-]C(N)=O | 57.3 |
| CCCN(C)C(=O)CC([NH])=O | CCCN(C)C(=O)CC([NH-])=O | 74.9 |